Calculated vibrations of C[C@@H]1C[C@H](C(C)(C)C)CO1, C9H18O (gas phase, harmonic)

Frequencies (harmonic, cm-1): 35, 93, 155, 209, 232, 239, 257, 268, 302, 307, 325, 371, 384, 458, 474, 500, 582, 705, 747, 859, 862, 919, 927, 949, 950, 960, 989, 1012, 1030, 1038, 1074, 1102, 1123, 1158, 1168, 1224, 1242, 1260, 1268, 1283, 1306, 1320, 1355, 1377, 1390, 1398, 1403, 1406, 1427, 1434, 1482, 1489, 1490, 1492, 1498, 1506, 1512, 1514, 1523, 1529, 2963, 3000, 3023, 3026, 3034, 3038, 3044, 3059, 3096, 3100, 3103, 3106, 3109, 3111, 3116, 3121, 3123, 3132
Zero-point energy: 161.8 kcal/mol
Entropy at 298.15 K (vibrations below 60 cm^-1 counted as 60): 424.9 J/(mol K)
Rotational constants (GHz): 2.418, 0.859, 0.783